Calculated positions (Å), displacements from the relaxed shape (Å), forces (kJ/mol/Å, ±0.9) and work on the way back, half of force times distance (kJ/mol), a distorted molecule. Atoms in the order of the SMILES, hydrogens last

O=Cc1cccc(CS)c1

atom,x (Å),y (Å),z (Å),dx (Å),dy (Å),dz (Å),Fx (kJ/mol/Å),Fy (kJ/mol/Å),Fz (kJ/mol/Å),work (kJ/mol)
O1,-1.710,3.057,-0.195,0.040,-0.010,0.105,-333.6,225.3,174.3,-1.4
C2,-0.828,2.792,-0.901,-0.056,0.124,-0.011,213.1,-600.6,125.2,43.9
C3,-0.266,1.268,-0.671,-0.081,-0.055,0.046,304.4,428.2,-400.5,33.3
C4,0.989,0.946,-1.488,0.045,-0.025,-0.040,-464.5,397.4,141.9,18.3
C5,1.435,-0.242,-1.273,-0.069,0.051,0.014,430.3,-609.5,34.2,30.1
C6,0.960,-1.324,-0.309,0.025,-0.133,0.089,-650.1,1718.6,-499.0,144.6
C7,-0.120,-0.831,0.268,0.087,0.018,-0.070,-383.5,-203.4,550.1,37.8
C8,-0.775,-1.839,1.364,0.037,-0.015,0.060,328.6,-157.8,-334.8,2.8
S9,0.273,-2.134,2.813,0.042,-0.012,0.047,-53.7,-15.1,-40.5,2.0
C10,-0.786,0.481,0.258,-0.026,0.069,0.086,1215.8,-572.8,-652.6,63.6
H11,-0.299,3.419,-1.530,-0.052,0.104,0.086,101.5,154.6,-166.5,1.8
H12,1.340,1.760,-2.165,-0.040,0.076,-0.029,0.6,-116.8,54.0,5.2
H13,2.370,-0.575,-1.772,-0.013,-0.001,0.077,-54.0,40.6,-1.6,-0.3
H14,1.416,-2.048,-0.233,0.038,0.120,0.024,734.1,-1265.9,158.4,60.1
H15,-0.857,-2.848,0.820,0.065,-0.042,-0.026,-2.1,129.3,94.3,4.0
H16,-1.704,-1.477,1.514,0.092,0.012,-0.108,-297.0,82.6,124.3,19.9
H17,0.336,-0.844,3.047,-0.002,-0.007,-0.078,28.0,61.9,45.9,2.0
H18,-1.551,0.743,0.596,0.091,0.031,-0.128,-1117.7,303.2,592.7,84.1

Sum of the work: 551.9 kJ/mol. Energy above the relaxed shape: 519.7 kJ/mol